## Bond dissociation enthalpy by substituent, calculated (isolated molecules, 298.15 K, from a machine-learned potential, ±0.02 eV)

{"substituent": "H", "molecule": "pyridine (c1ccncc1)", "product": "[c]1ccccn1 + [H]", "bond_dissociation_enthalpy_ev": 4.651}
{"substituent": "ethyl", "molecule": "3-ethylpyridine (CCc1cccnc1)", "product": "CCc1cc[c]nc1 + [H]", "bond_dissociation_enthalpy_ev": 4.658}
{"substituent": "methoxycarbonyl", "molecule": "3-methoxycarbonylpyridine (COC(=O)c1cccnc1)", "product": "COC(=O)c1cc[c]nc1 + [H]", "bond_dissociation_enthalpy_ev": 4.665}
{"substituent": "methylthio", "molecule": "3-methylthiopyridine (CSc1cccnc1)", "product": "CSc1cc[c]nc1 + [H]", "bond_dissociation_enthalpy_ev": 4.675}
{"substituent": "acetoxy", "molecule": "3-acetoxypyridine (CC(=O)Oc1cccnc1)", "product": "CC(=O)Oc1cc[c]nc1 + [H]", "bond_dissociation_enthalpy_ev": 4.678}
{"substituent": "methoxy", "molecule": "3-methoxypyridine (COc1cccnc1)", "product": "COc1cc[c]nc1 + [H]", "bond_dissociation_enthalpy_ev": 4.685}
{"substituent": "chloro", "molecule": "3-chloropyridine (Clc1cccnc1)", "product": "Clc1cc[c]nc1 + [H]", "bond_dissociation_enthalpy_ev": 4.694}
{"substituent": "hydroxy", "molecule": "3-hydroxypyridine (Oc1cccnc1)", "product": "Oc1cc[c]nc1 + [H]", "bond_dissociation_enthalpy_ev": 4.704}

{"substituent": "methyl", "molecule": "CCNC(=O)c1cccc(C)c1", "product": "CC[NH] + Cc1cccc([C]=O)c1", "bond_dissociation_enthalpy_ev": 4.163}
{"substituent": "H", "molecule": "CCNC(=O)c1ccccc1", "product": "CC[NH] + O=[C]c1ccccc1", "bond_dissociation_enthalpy_ev": 4.164}
{"substituent": "amino", "molecule": "CCNC(=O)c1cccc(N)c1", "product": "CC[NH] + Nc1cccc([C]=O)c1", "bond_dissociation_enthalpy_ev": 4.173}
{"substituent": "hydroxymethyl", "molecule": "CCNC(=O)c1cccc(CO)c1", "product": "CC[NH] + O=[C]c1cccc(CO)c1", "bond_dissociation_enthalpy_ev": 4.176}
{"substituent": "benzyl", "molecule": "CCNC(=O)c1cccc(Cc2ccccc2)c1", "product": "CC[NH] + O=[C]c1cccc(Cc2ccccc2)c1", "bond_dissociation_enthalpy_ev": 4.182}
{"substituent": "carbamoyl", "molecule": "CCNC(=O)c1cccc(C(N)=O)c1", "product": "CC[NH] + NC(=O)c1cccc([C]=O)c1", "bond_dissociation_enthalpy_ev": 4.206}
{"substituent": "cyano", "molecule": "CCNC(=O)c1cccc(C#N)c1", "product": "CC[NH] + N#Cc1cccc([C]=O)c1", "bond_dissociation_enthalpy_ev": 4.227}
{"substituent": "nitro", "molecule": "CCNC(=O)c1cccc([N+](=O)[O-])c1", "product": "CC[NH] + O=[C]c1cccc([N+](=O)[O-])c1", "bond_dissociation_enthalpy_ev": 4.245}

{"substituent": "acetamido", "molecule": "CC(=O)NCC(O)CCc1ccccc1", "product": "CC(=O)NC[C](O)CCc1ccccc1 + [H]", "bond_dissociation_enthalpy_ev": 3.904}
{"substituent": "mercapto", "molecule": "OC(CS)CCc1ccccc1", "product": "O[C](CS)CCc1ccccc1 + [H]", "bond_dissociation_enthalpy_ev": 4.022}
{"substituent": "benzyl", "molecule": "OC(CCc1ccccc1)CCc1ccccc1", "product": "O[C](CCc1ccccc1)CCc1ccccc1 + [H]", "bond_dissociation_enthalpy_ev": 4.037}
{"substituent": "methoxycarbonyl", "molecule": "COC(=O)CC(O)CCc1ccccc1", "product": "COC(=O)C[C](O)CCc1ccccc1 + [H]", "bond_dissociation_enthalpy_ev": 4.039}
{"substituent": "hydroxy", "molecule": "OCC(O)CCc1ccccc1", "product": "OC[C](O)CCc1ccccc1 + [H]", "bond_dissociation_enthalpy_ev": 4.057}
{"substituent": "ethyl", "molecule": "CCCC(O)CCc1ccccc1", "product": "CCC[C](O)CCc1ccccc1 + [H]", "bond_dissociation_enthalpy_ev": 4.063}
{"substituent": "carboxy", "molecule": "O=C(O)CC(O)CCc1ccccc1", "product": "O=C(O)C[C](O)CCc1ccccc1 + [H]", "bond_dissociation_enthalpy_ev": 4.093}
{"substituent": "methoxy", "molecule": "COCC(O)CCc1ccccc1", "product": "COC[C](O)CCc1ccccc1 + [H]", "bond_dissociation_enthalpy_ev": 4.113}